One bond to hydrogen stretched or pressed, computed positions (Å) and forces (eV/Å, ±0.009). Atoms in the order of the SMILES, hydrogens last

molecule,bond,relaxed length (Å),length (Å),"force on H, away from its neighbour (eV/Å)",energy above the relaxed shape (eV)
N[C@](O)(C[SiH3])c1ccccc1,C10–H23,1.09,0.95,6.60,0.37
NCCC#CB(O)O,N1–H10,1.01,1.32,-5.32,1.11
C=C[C@H]1C(=O)OC[C@H]1C(C)C,C1–H13,1.08,1.41,-4.77,1.04
Cc1ccc([C@](O)(C#N)CC2CCC2)cc1,C3–H20,1.09,1.19,-2.74,0.16

**N[C@](O)(C[SiH3])c1ccccc1**

Positions:
N1 0.69 -1.21 1.48
C2 0.69 -0.50 0.23
O3 1.28 -1.26 -0.84
C4 1.59 0.73 0.34
Si5 3.43 0.35 0.42
C6 -0.73 -0.11 -0.13
C7 -1.09 0.07 -1.47
C8 -2.38 0.47 -1.81
C9 -3.32 0.69 -0.82
C10 -2.97 0.52 0.52
C11 -1.68 0.13 0.86
H12 0.07 -2.00 1.45
H13 1.62 -1.55 1.69
H14 0.72 -2.03 -1.00
H15 1.28 1.31 1.21
H16 1.42 1.37 -0.54
H17 3.98 0.02 -0.90
H18 4.13 1.55 0.93
H19 3.70 -0.76 1.35
H20 -0.35 -0.09 -2.24
H21 -2.64 0.60 -2.85
H22 -4.33 1.00 -1.08
H23 -3.62 0.68 1.20
H24 -1.41 0.00 1.90

Forces:
N1 -0.01 -0.02 0.01
C2 0.02 0.00 -0.03
O3 0.00 -0.01 0.00
C4 0.00 0.02 0.00
Si5 -0.01 0.01 -0.01
C6 0.00 -0.02 0.03
C7 0.03 -0.02 0.02
C8 -0.07 0.02 -0.01
C9 0.13 -0.03 -0.06
C10 4.32 -1.04 -4.59
C11 0.05 0.00 -0.14
H12 0.01 0.01 0.00
H13 -0.01 0.01 0.00
H14 0.01 0.01 0.00
H15 0.00 -0.01 0.00
H16 0.00 -0.01 0.01
H17 0.00 0.00 0.00
H18 0.00 0.00 0.00
H19 0.01 -0.01 0.01
H20 -0.01 0.01 0.00
H21 0.00 -0.01 -0.01
H22 -0.01 0.00 0.01
H23 -4.46 1.07 4.75
H24 -0.01 0.00 0.01

**NCCC#CB(O)O**

Positions:
N1 2.19 2.47 -0.31
C2 1.50 1.23 0.00
C3 0.04 1.17 -0.49
C4 -0.58 -0.11 -0.16
C5 -1.05 -1.19 0.14
B6 -1.68 -2.54 0.51
O7 -2.84 -2.63 1.21
O8 -1.10 -3.72 0.17
H9 1.72 3.26 0.11
H10 2.23 2.68 -1.61
H11 2.05 0.40 -0.44
H12 1.51 1.08 1.08
H13 0.02 1.31 -1.57
H14 -0.53 1.98 -0.05
H15 -3.20 -1.76 1.42
H16 -0.28 -3.60 -0.31

Forces:
N1 0.73 0.51 -4.57
C2 -0.15 0.03 -0.48
C3 0.01 -0.05 0.04
C4 -0.01 0.00 0.01
C5 -0.02 -0.01 0.01
B6 -0.03 0.02 0.01
O7 0.01 0.01 -0.01
O8 0.02 -0.02 -0.01
H9 -0.17 0.16 -0.33
H10 -0.47 -0.76 5.25
H11 0.00 0.00 0.01
H12 0.04 0.10 0.07
H13 0.03 0.00 0.01
H14 0.00 0.01 0.00
H15 0.00 0.00 0.00
H16 -0.01 0.00 0.00

**C=C[C@H]1C(=O)OC[C@H]1C(C)C**

Positions:
C1 -1.50 0.48 -2.55
C2 -1.33 -0.23 -1.44
C3 -0.06 -0.94 -1.04
C4 0.99 -0.81 -2.14
O5 1.08 -1.45 -3.15
O6 1.85 0.19 -1.84
C7 1.49 0.78 -0.58
C8 0.67 -0.28 0.15
C9 -0.20 0.25 1.28
C10 0.66 0.98 2.31
C11 -0.97 -0.88 1.95
H12 -2.45 0.96 -2.76
H13 -0.49 0.62 -3.52
H14 -2.15 -0.32 -0.74
H15 -0.27 -1.99 -0.88
H16 0.90 1.68 -0.76
H17 2.41 1.04 -0.07
H18 1.36 -1.03 0.56
H19 -0.91 0.97 0.86
H20 1.42 0.31 2.73
H21 0.05 1.35 3.13
H22 1.18 1.84 1.88
H23 -1.59 -0.50 2.76
H24 -0.28 -1.61 2.37
H25 -1.62 -1.39 1.25

Forces:
C1 2.95 0.41 -2.79
C2 0.39 0.01 -0.28
C3 0.02 -0.04 0.03
C4 0.00 0.00 0.00
O5 0.02 -0.03 0.02
O6 -0.01 0.00 0.03
C7 0.01 -0.01 -0.01
C8 0.00 -0.01 -0.04
C9 0.01 -0.01 0.01
C10 -0.02 0.01 0.01
C11 0.02 -0.01 0.00
H12 0.15 0.07 -0.22
H13 -3.44 -0.46 3.27
H14 -0.07 0.04 -0.03
H15 0.00 0.01 0.00
H16 0.00 0.01 -0.01
H17 0.00 -0.01 -0.01
H18 0.00 0.01 0.00
H19 -0.01 0.02 0.00
H20 0.00 -0.01 0.00
H21 0.01 -0.01 -0.01
H22 0.00 0.00 0.00
H23 -0.01 0.01 0.01
H24 0.00 0.00 0.00
H25 0.00 -0.01 0.00

**Cc1ccc([C@](O)(C#N)CC2CCC2)cc1**

Positions:
C1 -1.08 3.23 -2.82
C2 -0.33 2.19 -2.03
C3 0.32 2.52 -0.84
C4 1.03 1.57 -0.12
C5 1.11 0.26 -0.58
C6 1.87 -0.75 0.27
O7 3.13 -0.24 0.67
C8 2.07 -2.01 -0.49
N9 2.24 -3.00 -1.07
C10 1.13 -1.07 1.57
C11 -0.26 -1.66 1.39
C12 -1.02 -2.08 2.67
C13 -2.32 -1.60 2.00
C14 -1.46 -0.74 1.05
C15 0.48 -0.08 -1.77
C16 -0.24 0.88 -2.48
H17 -0.42 3.71 -3.54
H18 -1.48 4.00 -2.16
H19 -1.90 2.78 -3.37
H20 0.25 3.64 -0.43
H21 1.53 1.85 0.79
H22 3.59 0.07 -0.12
H23 1.07 -0.14 2.14
H24 1.75 -1.76 2.14
H25 -0.23 -2.50 0.70
H26 -0.94 -3.11 2.99
H27 -0.74 -1.43 3.50
H28 -2.81 -2.42 1.46
H29 -3.06 -1.09 2.62
H30 -1.76 -0.66 0.01
H31 -1.30 0.26 1.45
H32 0.53 -1.10 -2.15
H33 -0.73 0.59 -3.40

Forces:
C1 -0.03 0.00 -0.04
C2 -0.02 0.11 0.04
C3 -0.14 2.35 0.85
C4 0.00 0.08 0.03
C5 -0.02 0.01 -0.02
C6 -0.01 0.02 -0.01
O7 0.01 0.00 -0.01
C8 0.00 0.03 0.02
N9 0.00 -0.03 -0.02
C10 -0.02 -0.02 0.00
C11 0.02 0.03 0.00
C12 0.00 -0.04 0.02
C13 -0.01 0.02 0.00
C14 0.00 0.00 -0.01
C15 0.02 0.01 0.01
C16 0.02 0.02 0.05
H17 0.00 0.00 0.00
H18 0.01 -0.01 0.01
H19 0.02 0.00 0.01
H20 0.15 -2.57 -0.94
H21 0.01 0.00 0.01
H22 0.00 0.00 0.01
H23 0.00 0.01 0.00
H24 0.00 0.00 0.00
H25 0.00 -0.01 0.00
H26 0.00 0.03 -0.01
H27 0.00 0.00 -0.01
H28 0.00 0.00 0.00
H29 0.01 -0.01 -0.01
H30 0.00 0.00 0.02
H31 0.00 -0.01 0.00
H32 0.00 -0.01 0.00
H33 0.00 0.00 -0.01